## Reaction enthalpies from bond strengths (calculated, gas phase, 298.15 K, bond dissociation enthalpies in kcal/mol, ±0.5 kcal/mol)

Fc1csc(S)n1 + CCl (chloromethane) → CF (fluoromethane) + Sc1nc(Cl)cs1
Broken: F-C in Fc1csc(S)n1 126.9, C-Cl in CCl (chloromethane) 83.6
Formed: F-C in CF (fluoromethane) 110.3, C-Cl in Sc1nc(Cl)cs1 96.8
ΔH = 210.5 - 207.1 = 3.4 kcal/mol